Calculated isomers (isolated molecules, 298.15 K):

**C9H15N (±0.2 kcal/mol)**

| isomer | relative enthalpy (kcal/mol) |
| --- | --- |
| C=CCC/N=C/C1CCC1 | 0.0 |
| C=CCC/N=C\C1CCC1 | 3.4 |

**C7H13NO3 (±0.5 kcal/mol)**

| isomer | relative enthalpy (kcal/mol) |
| --- | --- |
| CC(=O)NCC(=O)C[C@@H](C)O | 0.0 |
| CC(=O)CC(=O)C[C@@H](O)CN | 16.7 |

**C6H9NO4S (±0.2 kcal/mol)**

| isomer | relative enthalpy (kcal/mol) |
| --- | --- |
| CC(=O)[C@@H]1C(=O)N[C@@H]1S(C)(=O)=O | 0.8 |
| CC(=O)[C@@H]1C(=O)N[C@H]1S(C)(=O)=O | 0.0 |

**C11H10FNO3 (±0.7 kcal/mol)**

| isomer | relative enthalpy (kcal/mol) |
| --- | --- |
| CC(=O)O[C@@](O)(C#N)Cc1ccc(F)cc1 | 4.3 |
| NC(=O)/C=C/C(=O)OCc1ccc(F)cc1 | 1.4 |
| NC(=O)[C@@H](O)/C=C\C(=O)c1ccc(F)cc1 | 4.3 |
| COC(=O)[C@@](O)(C#N)Cc1ccc(F)cc1 | 13.0 |
| C=CO[C@@H](/C=C\F)c1ccc([N+](=O)[O-])cc1 | 105.5 |
| N#C[C@@](O)(CCC(=O)O)c1ccc(F)cc1 | 0.0 |
| O=C[C@@H](/C=C/c1ccc([N+](=O)[O-])cc1)CF | 87.7 |
| C=CO[C@@H](F)/C=C/c1ccc([N+](=O)[O-])cc1 | 97.0 |

**C10H15NO2 (±0.2 kcal/mol)**

| isomer | relative enthalpy (kcal/mol) |
| --- | --- |
| CC(=O)C/C=N\C(=O)CC1CCC1 | 1.1 |
| CC(=O)C/C=N/C(=O)CC1CCC1 | 0.0 |

**C6H8BrNO2 (±0.2 kcal/mol)**

| isomer | relative enthalpy (kcal/mol) |
| --- | --- |
| C=C(C)CC(=O)O/N=C/Br | 2.7 |
| C=C(C)CC(=O)O/N=C\Br | 0.0 |